Calculated reaction thermochemistry (isolated molecules, 298.15 K, ±3 kJ/mol)

| reaction | type | heat of reaction (kJ/mol) | Gibbs energy of reaction (kJ/mol) |
| --- | --- | --- | --- |
| N#CC(CS)c1ccc(N)cc1 + water (O) ⇌ NC(=O)C(CS)c1ccc(N)cc1 | addition of water to the C≡N bond | -81 | -32 |
| N#CC(C[N+](=O)[O-])C(=O)O + chlorine (ClCl) ⇌ N#CC(C(=O)O)C(Cl)[N+](=O)[O-] + hydrogen chloride (Cl) | chlorination of a saturated carbon | -95 | -93 |
| N#CC(Cc1ccc(F)cc1)C(=O)O + chlorine (ClCl) ⇌ N#CC(Cl)(Cc1ccc(F)cc1)C(=O)O + hydrogen chloride (Cl) | chlorination of a saturated carbon | -94 | -91 |
| N#CC(Cc1ccc(N)cc1)C1CO1 + water (O) ⇌ NC(=O)C(Cc1ccc(N)cc1)C1CO1 | addition of water to the C≡N bond | -83 | -35 |